# Calculated enthalpies of isomers of C13H17NO2S3 (isolated molecules, 298.15 K, from a machine-learned potential, ±1.2 kJ/mol)

| isomer | enthalpy above the lowest of these (kJ/mol) |
| --- | --- |
| CSc1cc([N+](=O)[O-])cc2c1S[C@@H](C(C)C)C[C@H]2S | 6.4 |
| CSc1cc([N+](=O)[O-])cc2c1S[C@@H](C(C)C)C[C@@H]2S | 0.0 |